Enthalpies of isomers (calculated, isolated molecules, 298.15 K, machine-learned potential, ±0.015 eV):

**C9H9N3**

{"isomer": "N#Cc1ccc([C@@H]2N[C@@H]2N)cc1", "delta_h_relative_to_the_lowest_isomer_listed_ev": 0.008}
{"isomer": "N#Cc1ccc([C@@H]2N[C@H]2N)cc1", "delta_h_relative_to_the_lowest_isomer_listed_ev": 0.000}

**C8H10O**

{"isomer": "C1=C([C@@H]2CO2)[C@H]1C1CC1", "delta_h_relative_to_the_lowest_isomer_listed_ev": 2.972}
{"isomer": "C#C[C@@H](C=C)OCC=C", "delta_h_relative_to_the_lowest_isomer_listed_ev": 2.026}
{"isomer": "C#CC[C@@H](C=C)OC=C", "delta_h_relative_to_the_lowest_isomer_listed_ev": 1.692}
{"isomer": "CC#CCC(=O)C1CC1", "delta_h_relative_to_the_lowest_isomer_listed_ev": 0.772}
{"isomer": "C=C/C=C/[C@@H]1C[C@H]1C=O", "delta_h_relative_to_the_lowest_isomer_listed_ev": 0.421}
{"isomer": "C#CC[C@@H]1CCCC1=O", "delta_h_relative_to_the_lowest_isomer_listed_ev": 0.000}

**C6H10O3**

{"isomer": "COC[C@@H](O)/C=C/C=O", "delta_h_relative_to_the_lowest_isomer_listed_ev": 0.042}
{"isomer": "O=C(CCO)C[C@@H]1CO1", "delta_h_relative_to_the_lowest_isomer_listed_ev": 0.000}

**C15H26N2**

{"isomer": "CC[C@@]12CCCCCC[C@@H]1[C@@H](C#N)[C@H](CN)C2", "delta_h_relative_to_the_lowest_isomer_listed_ev": 0.020}
{"isomer": "CC[C@@]12CCCCCC[C@@H]1[C@@H](C#N)[C@@H](CN)C2", "delta_h_relative_to_the_lowest_isomer_listed_ev": 0.018}
{"isomer": "CC[C@@]12CCCCCC[C@@H]1[C@H](C#N)[C@@H](CN)C2", "delta_h_relative_to_the_lowest_isomer_listed_ev": 0.010}
{"isomer": "CC[C@@]12CCCCCC[C@H]1[C@@H](C#N)[C@@H](CN)C2", "delta_h_relative_to_the_lowest_isomer_listed_ev": 0.000}